Calculated electron affinities of radicals (gas phase, 298.15 K, ±0.02 eV)

{"radical": "[CH2]C(=O)NCC(C)(C)C1CC1", "anion": "[CH2-]C(=O)NCC(C)(C)C1CC1", "electron_affinity_ev": 1.589}
{"radical": "CN(C)c1nc([O])co1", "anion": "CN(C)c1nc([O-])co1", "electron_affinity_ev": 1.670}
{"radical": "CN(C)Cc1cc(C=O)c(NC(=O)[CH]O)c(Cl)n1", "anion": "CN(C)Cc1cc(C=O)c(NC(=O)[CH-]O)c(Cl)n1", "electron_affinity_ev": 2.086}
{"radical": "[CH2]C(=O)Oc1nc(N)cc(SC)n1", "anion": "[CH2-]C(=O)Oc1nc(N)cc(SC)n1", "electron_affinity_ev": 2.285}
{"radical": "CC(=O)[N]CC(C)(C)C1CC1", "anion": "CC(=O)[N-]CC(C)(C)C1CC1", "electron_affinity_ev": 2.696}
{"radical": "CSc1cc([NH])nc(OC(C)=O)n1", "anion": "CSc1cc([NH-])nc(OC(C)=O)n1", "electron_affinity_ev": 3.052}
{"radical": "CN(C)Cc1cc(C=O)c([N]C(=O)CO)c(Cl)n1", "anion": "CN(C)Cc1cc(C=O)c([N-]C(=O)CO)c(Cl)n1", "electron_affinity_ev": 3.800}